A distorted molecule, calculated positions (Å), displacements from the relaxed shape (Å), forces (eV/Å, ±0.009) and work on the way back, half of force times distance (eV). Atoms in the order of the SMILES, hydrogens last

## C=C[C@H](S/C=C\[SiH3])C1CCC1

C1: at (2.775, -0.042, -1.264); moved by (0.031, -0.041, 0.047); force (-0.875, 0.906, -2.704); work (0.096)
C2: at (2.024, -0.215, -0.187); moved by (-0.020, -0.018, 0.008); force (0.154, -0.608, 2.266); work (-0.013)
C3: at (0.525, -0.356, -0.083); moved by (-0.031, -0.060, 0.068); force (0.174, 2.943, -3.959); work (0.226)
S4: at (-0.186, 1.087, 0.779); moved by (-0.025, 0.010, -0.043); force (-0.282, -0.477, 1.109); work (0.023)
C5: at (0.308, 2.464, -0.145); moved by (-0.027, 0.012, -0.007); force (2.481, -4.149, 0.087); work (0.059)
C6: at (-0.276, 3.580, -0.064); moved by (0.064, -0.033, 0.085); force (-1.769, 5.199, -1.459); work (0.204)
Si7: at (-1.866, 3.860, 0.736); moved by (0.087, -0.040, 0.008); force (-2.384, 1.544, -0.319); work (0.136)
C8: at (0.013, -1.599, 0.476); moved by (-0.080, -0.017, -0.029); force (0.828, 0.916, 0.925); work (0.054)
C9: at (-1.472, -1.908, 0.427); moved by (-0.064, 0.037, -0.039); force (1.119, -2.493, 2.917); work (0.139)
C10: at (-1.017, -3.421, 0.212); moved by (-0.023, -0.005, -0.023); force (0.545, 1.057, -0.887); work (-0.001)
C11: at (0.406, -2.834, -0.239); moved by (0.019, 0.074, -0.005); force (0.107, -3.796, 0.377); work (0.140)
H12: at (3.860, 0.084, -1.269); moved by (0.037, 0.031, 0.027); force (-0.439, -0.177, 0.307); work (0.007)
H13: at (2.274, 0.135, -2.309); moved by (0.023, 0.030, -0.039); force (0.911, -0.572, 2.048); work (0.038)
H14: at (2.504, -0.281, 0.827); moved by (-0.047, 0.014, 0.068); force (-0.202, 0.010, -1.030); work (0.030)
H15: at (0.110, -0.180, -1.140); moved by (-0.033, 0.058, 0.021); force (0.524, -0.655, 1.094); work (0.016)
H16: at (1.237, 2.400, -0.652); moved by (-0.026, 0.083, 0.030); force (0.755, -0.531, -0.656); work (0.042)
H17: at (0.118, 4.386, -0.743); moved by (0.011, -0.035, -0.024); force (-0.256, -0.651, 1.014); work (0.002)
H18: at (-1.841, 3.753, 2.171); moved by (-0.021, 0.041, -0.017); force (0.176, -0.191, 0.735); work (0.012)
H19: at (-2.367, 5.322, 0.464); moved by (0.021, 0.035, -0.007); force (0.552, -1.196, 0.111); work (0.016)
H20: at (-2.986, 2.963, 0.249); moved by (-0.001, -0.006, 0.017); force (0.618, 0.224, 0.089); work (0.000)
H21: at (0.432, -1.610, 1.459); moved by (-0.037, 0.019, -0.071); force (-0.183, -0.406, 1.176); work (0.042)
H22: at (-1.950, -1.496, -0.373); moved by (-0.071, 0.024, 0.048); force (-1.234, 1.056, -2.228); work (-0.003)
H23: at (-2.027, -1.728, 1.360); moved by (-0.014, -0.021, 0.023); force (0.125, 0.056, -0.497); work (0.007)
H24: at (-0.925, -3.956, 1.140); moved by (-0.009, 0.000, -0.037); force (0.080, 0.022, 0.495); work (0.010)
H25: at (-1.538, -4.074, -0.476); moved by (0.044, -0.070, -0.012); force (-0.242, 0.146, -0.287); work (0.009)
H26: at (0.475, -2.702, -1.312); moved by (0.072, 0.044, 0.001); force (-0.067, 0.024, -0.229); work (0.002)
H27: at (1.270, -3.542, 0.101); moved by (-0.003, -0.074, 0.047); force (-1.216, 1.797, -0.495); work (0.076)

Sum of the work: 1.368 eV. Energy above the relaxed shape: 1.365 eV